Bond lengths and angles of CC(=O)N/C=C(/O)Cc1ccc(Cl)cc1 (computed, gas phase, atoms numbered as in the SMILES, hydrogens last)

bond	length (Å)
C1-C2	1.508
C2=O3	1.218
C2-N4	1.366
N4-C5	1.399
C5=C6	1.338
C6-O7	1.377
C6-C8	1.502
C8-C9	1.505
C9:C10	1.393
C10:C11	1.393
C11:C12	1.387
C12-Cl13	1.730
C12:C14	1.391
C14:C15	1.387
C15:C9	1.397

angle	value (degrees)
C1-C2-O3	122.5
C1-C2-N4	114.9
O3-C2-N4	122.6
C2-N4-C5	121.3
N4-C5-C6	126.6
C5-C6-O7	121.1
C5-C6-C8	129.4
O7-C6-C8	109.5
C6-C8-C9	115.4
C8-C9-C10	121.2
C8-C9-C15	120.2
C10-C9-C15	118.5
C9-C10-C11	121.1
C10-C11-C12	119.1